# Enthalpies of homolysis (calculated, isolated molecules, 298.15 K, from a machine-learned potential, ±0.02 eV)

## C=C(C)C1CC1SC

| bond | radicals formed | enthalpy of homolysis (eV) |
| --- | --- | --- |
| C-H | [CH]=C(C)C1CC1SC + [H] | 4.858 |
| C-H | C=C(C)C1[CH]C1SC + [H] | 4.707 |
| C-C | C=[C]C + CSC1[CH]C1 | 4.691 |
| C-H | C=C(C)C1C[C]1SC + [H] | 4.313 |
| C-C | C=[C]C1CC1SC + [CH3] | 4.276 |
| C-H | C=C(C)[C]1CC1SC + [H] | 4.181 |
| C-H | [CH2]SC1CC1C(=C)C + [H] | 4.083 |
| C-H | [CH2]C(=C)C1CC1SC + [H] | 3.891 |
| C-S | C=C(C)C1[CH]C1 + C[S] | 3.598 |
| C-S | C=C(C)C1CC1[S] + [CH3] | 3.040 |

## C=CC1CC1B(O)O

| bond | radicals formed | enthalpy of homolysis (eV) |
| --- | --- | --- |
| B-O | C=CC1CC1[B]O + [OH] | 6.441 |
| O-H | C=CC1CC1B([O])O + [H] | 5.005 |
| C-B | C=CC1[CH]C1 + O[B]O | 4.955 |
| C-H | [CH]=CC1CC1B(O)O + [H] | 4.906 |
| C-C | [CH]=C + OB(O)C1[CH]C1 | 4.791 |
| C-H | C=[C]C1CC1B(O)O + [H] | 4.681 |
| C-H | C=CC1[CH]C1B(O)O + [H] | 4.679 |
| C-H | C=CC1C[C]1B(O)O + [H] | 4.467 |
| C-H | C=C[C]1CC1B(O)O + [H] | 4.149 |